**Conformers, computed (gas phase, atoms numbered as in the SMILES, hydrogens last, machine-learned potential, ±0.1 kcal/mol)**

CC(=O)OCC(=O)Nc1cccc(CN)c1

| conformer | shape | ΔE (kcal/mol) |
| --- | --- | --- |
| 1 | C1-C2-O4-C5 -180°; C2-O4-C5-C6 178°; O4-C5-C6-O7 -180°; C5-C6-N8-C9 -179°; C6-N8-C9-C10 2° | 0.00 |
| 2 | C1-C2-O4-C5 -176°; C2-O4-C5-C6 -89°; O4-C5-C6-O7 -111°; C5-C6-N8-C9 -177°; C6-N8-C9-C10 179°; hydrogen bond N8-H···O3 2.01 Å | 0.26 |
| 3 | C1-C2-O4-C5 -178°; C2-O4-C5-C6 -176°; O4-C5-C6-O7 -180°; C5-C6-N8-C9 179°; C6-N8-C9-C10 -176° | 0.34 |
| 4 | C1-C2-O4-C5 -179°; C2-O4-C5-C6 -174°; O4-C5-C6-O7 -176°; C5-C6-N8-C9 179°; C6-N8-C9-C10 179° | 0.40 |
| 5 | C1-C2-O4-C5 -180°; C2-O4-C5-C6 180°; O4-C5-C6-O7 180°; C5-C6-N8-C9 -179°; C6-N8-C9-C10 -1° | 0.60 |

CC(=O)Oc1cccc(NC(=O)CC#N)c1

| conformer | shape | ΔE (kcal/mol) |
| --- | --- | --- |
| 1 | C1-C2-O4-C5 -179°; C2-O4-C5-C6 -62°; C8-C9-N10-C11 -180°; C9-N10-C11-O12 0°; N10-C11-C13-C14 1° | 0.00 |
| 2 | C1-C2-O4-C5 180°; C2-O4-C5-C6 -64°; C8-C9-N10-C11 179°; C9-N10-C11-O12 0°; N10-C11-C13-C14 -1° | 0.00 |
| 3 | C1-C2-O4-C5 -178°; C2-O4-C5-C6 129°; C8-C9-N10-C11 0°; C9-N10-C11-O12 1°; N10-C11-C13-C14 -5° | 0.22 |
| 4 | C1-C2-O4-C5 -179°; C2-O4-C5-C6 -121°; C8-C9-N10-C11 -1°; C9-N10-C11-O12 1°; N10-C11-C13-C14 1° | 0.24 |
| 5 | C1-C2-O4-C5 -178°; C2-O4-C5-C6 63°; C8-C9-N10-C11 1°; C9-N10-C11-O12 0°; N10-C11-C13-C14 0° | 0.33 |

CC(=O)Oc1cccc(NC(=O)CC(=O)O)c1

| conformer | shape | ΔE (kcal/mol) |
| --- | --- | --- |
| 1 | C1-C2-O4-C5 -180°; C2-O4-C5-C6 -67°; C8-C9-N10-C11 -180°; C9-N10-C11-O12 0°; N10-C11-C13-C14 7°; hydrogen bond N10-H···O15 1.89 Å | 0.00 |
| 2 | C1-C2-O4-C5 -180°; C2-O4-C5-C6 -99°; C8-C9-N10-C11 -1°; C9-N10-C11-O12 -1°; N10-C11-C13-C14 8°; hydrogen bond N10-H···O15 1.89 Å | 0.38 |
| 3 | C1-C2-O4-C5 -178°; C2-O4-C5-C6 134°; C8-C9-N10-C11 -4°; C9-N10-C11-O12 2°; N10-C11-C13-C14 -146°; hydrogen bond O16-H···O12 1.73 Å | 1.41 |
| 4 | C1-C2-O4-C5 180°; C2-O4-C5-C6 61°; C8-C9-N10-C11 -175°; C9-N10-C11-O12 -2°; N10-C11-C13-C14 145°; hydrogen bond O16-H···O12 1.74 Å | 1.42 |
| 5 | C1-C2-O4-C5 -180°; C2-O4-C5-C6 89°; C8-C9-N10-C11 176°; C9-N10-C11-O12 0°; N10-C11-C13-C14 -177°; hydrogen bond O16-H···O12 1.69 Å | 2.09 |

CC(=O)Oc1cccc(NC(=O)CC(F)(F)F)c1

| conformer | shape | ΔE (kcal/mol) |
| --- | --- | --- |
| 1 | C1-C2-O4-C5 179°; C2-O4-C5-C6 62°; C8-C9-N10-C11 179°; C9-N10-C11-O12 2°; N10-C11-C13-C14 56° | 0.00 |
| 2 | C1-C2-O4-C5 179°; C2-O4-C5-C6 -129°; C8-C9-N10-C11 -1°; C9-N10-C11-O12 2°; N10-C11-C13-C14 57° | 0.06 |
| 3 | C1-C2-O4-C5 -179°; C2-O4-C5-C6 -60°; C8-C9-N10-C11 -179°; C9-N10-C11-O12 2°; N10-C11-C13-C14 53° | 0.06 |
| 4 | C1-C2-O4-C5 180°; C2-O4-C5-C6 -61°; C8-C9-N10-C11 0°; C9-N10-C11-O12 2°; N10-C11-C13-C14 56° | 0.41 |
| 5 | C1-C2-O4-C5 179°; C2-O4-C5-C6 -66°; C8-C9-N10-C11 -2°; C9-N10-C11-O12 -2°; N10-C11-C13-C14 -56° | 0.46 |

CC(=O)Oc1cccc(NC(=O)CN)c1

| conformer | shape | ΔE (kcal/mol) |
| --- | --- | --- |
| 1 | C1-C2-O4-C5 179°; C2-O4-C5-C6 67°; C8-C9-N10-C11 179°; C9-N10-C11-O12 1°; N10-C11-C13-N14 -15°; hydrogen bond N10-H···N14 2.09 Å | 0.00 |
| 2 | C1-C2-O4-C5 178°; C2-O4-C5-C6 101°; C8-C9-N10-C11 177°; C9-N10-C11-O12 1°; N10-C11-C13-N14 -15°; hydrogen bond N10-H···N14 2.10 Å | 0.11 |
| 3 | C1-C2-O4-C5 -179°; C2-O4-C5-C6 128°; C8-C9-N10-C11 3°; C9-N10-C11-O12 1°; N10-C11-C13-N14 14°; hydrogen bond N10-H···N14 2.09 Å | 0.12 |
| 4 | C1-C2-O4-C5 -178°; C2-O4-C5-C6 -97°; C8-C9-N10-C11 180°; C9-N10-C11-O12 1°; N10-C11-C13-N14 -14°; hydrogen bond N10-H···N14 2.10 Å | 0.14 |
| 5 | C1-C2-O4-C5 -179°; C2-O4-C5-C6 75°; C8-C9-N10-C11 1°; C9-N10-C11-O12 0°; N10-C11-C13-N14 -15°; hydrogen bond N10-H···N14 2.09 Å | 0.42 |

CC(=O)c1cccc(NC(=O)CC(C)(C)C)c1

| conformer | shape | ΔE (kcal/mol) |
| --- | --- | --- |
| 1 | C1-C2-C4-C5 -1°; C7-C8-N9-C10 -9°; C8-N9-C10-O11 4°; N9-C10-C12-C13 98°; C10-C12-C13-C14 60° | 0.00 |
| 2 | C1-C2-C4-C5 179°; C7-C8-N9-C10 168°; C8-N9-C10-O11 5°; N9-C10-C12-C13 98°; C10-C12-C13-C14 -179° | 0.22 |
| 3 | C1-C2-C4-C5 0°; C7-C8-N9-C10 -1°; C8-N9-C10-O11 0°; N9-C10-C12-C13 -179°; C10-C12-C13-C14 61° | 0.93 |
| 4 | C1-C2-C4-C5 179°; C7-C8-N9-C10 -8°; C8-N9-C10-O11 3°; N9-C10-C12-C13 98°; C10-C12-C13-C14 -62° | 1.06 |
| 5 | C1-C2-C4-C5 -180°; C7-C8-N9-C10 -179°; C8-N9-C10-O11 -1°; N9-C10-C12-C13 179°; C10-C12-C13-C14 -180° | 1.19 |